# Acidities (computed, gas phase, 298.15 K, ±0.03 eV)

## CC(C)(C)C1CCN(S(C)(=O)=O)C(=O)C1

ion formed	atom	deprotonation enthalpy (eV)
CC(C)(C)C1[CH-]C(=O)N(S(C)(=O)=O)CC1	C	15.344
[CH2-]S(=O)(=O)N1CCC(C(C)(C)C)CC1=O	C	15.650

## CC(C)(C)C1CCN(S)C(=O)C1

ion formed	atom	deprotonation enthalpy (eV)
CC(C)(C)C1CCN([S-])C(=O)C1	S	14.870

## CC(C)(C)C1CCN([N+](=O)[O-])C(=O)C1

ion formed	atom	deprotonation enthalpy (eV)
CC(C)(C)C1[CH-]C(=O)N([N+](=O)[O-])CC1	C	15.304

## CC(C)(C)C1CCN(c2ccccc2)C(=O)C1

ion formed	atom	deprotonation enthalpy (eV)
CC(C)(C)C1[CH-]C(=O)N(c2ccccc2)CC1	C	15.833

## CC(C)(C)N1CCC(C#N)CC1=O

ion formed	atom	deprotonation enthalpy (eV)
CC(C)(C)N1CCC(C#N)[CH-]C1=O	C	15.690
CC(C)(C)N1CC[C-](C#N)CC1=O	C	15.852

## CC(C)(C)N1CCC(C(=O)O)CC1=O

ion formed	atom	deprotonation enthalpy (eV)
CC(C)(C)N1CCC(C(=O)[O-])CC1=O	O	14.594
CC(C)(C)N1CC[C-](C(=O)O)CC1=O	C	15.649
CC(C)(C)N1CCC(C(=O)O)[CH-]C1=O	C	15.941

## CC(C)(C)N1CCC(C(F)(F)F)CC1=O

ion formed	atom	deprotonation enthalpy (eV)
CC(C)(C)N1CCC(C(F)(F)F)[CH-]C1=O	C	15.815